**Isomers of C7H12O4S2 (computed, gas phase, 298.15 K, ±0.2 kcal/mol)**

isomer,ΔH relative to the lowest isomer listed (kcal/mol)
CS(=O)(=O)/C=C/[C@H]1C[C@@H]1S(C)(=O)=O,0.0
CS(=O)(=O)/C=C\[C@H]1C[C@@H]1S(C)(=O)=O,0.6
CS(=O)(=O)/C=C/[C@H]1C[C@H]1S(C)(=O)=O,1.4
CS(=O)(=O)/C=C\[C@H]1C[C@H]1S(C)(=O)=O,2.2